Dissociation curves of PCC1CCC1 and ClC(Cl)Cl, P···H, calculated (isolated molecules, molecules kept rigid in the shapes that they have in contact, zero with the same shapes far apart, from a machine-learned potential, ±0.4 kJ/mol):

distance (Å): interaction energy (kJ/mol)
2.31: -11
2.51: -18
2.71: -20
2.91: -19
3.11: -17
3.41: -13
3.71: -10
4.21: -6
4.71: -4
5.71: -2
6.71: -1
8.71: 0